Conformers (computed, gas phase, atoms numbered as in the SMILES, hydrogens last, machine-learned potential, ±0.004 eV):

C[C@H]([C@H]1CC[C@H]2N[C@@H]2C1)[C@@H]1COc2nncnc21:

conformer: shape | ΔE (eV)
- 1: C1-C2-C3-C4 48°; C1-C2-C10-C11 53° | 0.000
- 2: C1-C2-C3-C4 52°; C1-C2-C10-C11 60° | 0.001
- 3: C1-C2-C3-C4 -58°; C1-C2-C10-C11 -68° | 0.014
- 4: C1-C2-C3-C4 -54°; C1-C2-C10-C11 -55° | 0.018
- 5: C1-C2-C3-C4 -46°; C1-C2-C10-C11 -174° | 0.031

C[C@H]([C@@H]1CC[C@H]2N[C@@H]2C1)[C@@H]1COc2nncnc21:

- 1: C1-C2-C3-C4 84°; C1-C2-C10-C11 -174°; C2 on C3 equatorial; N7 on C6 equatorial; N7 on C8 equatorial | 0.000
- 2: C1-C2-C3-C4 -160°; C1-C2-C10-C11 60° | 0.135
- 3: C1-C2-C3-C4 63°; C1-C2-C10-C11 -57° | 0.174
- 4: C1-C2-C3-C4 64°; C1-C2-C10-C11 -66° | 0.183
- 5: C1-C2-C3-C4 73°; C1-C2-C10-C11 -172° | 0.203

C[C@H]([C@@H]1CCC[C@](COc2c[nH]nn2)(B(O)O)CCC1)[Si](C)(C)C:

- 1: C1-C2-C3-C4 167°; C6-C7-C8-O9 -172°; C7-C8-O9-C10 179°; C8-O9-C10-C11 -1°; C6-C7-B15-O16 -130° | 0.000
- 2: C1-C2-C3-C4 65°; C6-C7-C8-O9 64°; C7-C8-O9-C10 178°; C8-O9-C10-C11 178°; C6-C7-B15-O16 68° | 0.079
- 3: C1-C2-C3-C4 72°; C6-C7-C8-O9 -65°; C7-C8-O9-C10 -98°; C8-O9-C10-C11 -179°; C6-C7-B15-O16 -136° | 0.160
- 4: C1-C2-C3-C4 -175°; C6-C7-C8-O9 62°; C7-C8-O9-C10 -178°; C8-O9-C10-C11 178°; C6-C7-B15-O16 25° | 0.183
- 5: C1-C2-C3-C4 61°; C6-C7-C8-O9 63°; C7-C8-O9-C10 178°; C8-O9-C10-C11 0°; C6-C7-B15-O16 -179° | 0.214

C[C@H](C1CCCC1)[C@H](B(O)O)P(C)C:

- 1: C1-C2-C3-C4 61°; C1-C2-C8-B9 71°; C2-C8-B9-O10 147°; C8-B9-O10-H29 -4°; C8-B9-O11-H30 -178° | 0.000
- 2: C1-C2-C3-C4 -64°; C1-C2-C8-B9 47°; C2-C8-B9-O10 -59°; C8-B9-O10-H29 -177°; C8-B9-O11-H30 -5° | 0.078
- 3: C1-C2-C3-C4 58°; C1-C2-C8-B9 64°; C2-C8-B9-O10 -70°; C8-B9-O10-H29 -180°; C8-B9-O11-H30 179° | 0.139
- 4: C1-C2-C3-C4 170°; C1-C2-C8-B9 -133°; C2-C8-B9-O10 -42°; C8-B9-O10-H29 179°; C8-B9-O11-H30 179° | 0.285
- 5: C1-C2-C3-C4 81°; C1-C2-C8-B9 -146°; C2-C8-B9-O10 125°; C8-B9-O10-H29 -180°; C8-B9-O11-H30 178° | 0.297

C[C@H](C1CCCC1)[C@]12C[C@](N)(F)CCC[C@H]1S[C@H](O)N2:

- 1: C1-C2-C3-C4 -32°; C1-C2-C8-C9 -48°; C9-C10-N11-H36 -179°; S17-C18-O19-H46 -52°; hydrogen bond N20-H···N11 2.20 Å | 0.000
- 2: C1-C2-C3-C4 61°; C1-C2-C8-C9 76°; C9-C10-N11-H36 -177°; S17-C18-O19-H46 -41°; hydrogen bond N20-H···N11 2.05 Å | 0.004
- 3: C1-C2-C3-C4 85°; C1-C2-C8-C9 -39°; C9-C10-N11-H36 -62°; S17-C18-O19-H46 -63° | 0.047
- 4: C1-C2-C3-C4 39°; C1-C2-C8-C9 57°; C9-C10-N11-H36 -179°; S17-C18-O19-H46 -59°; hydrogen bond N20-H···N11 2.01 Å | 0.071

C[C@H](C1CCCC1)[C@]12C[C@@](N)(F)CCC[C@H]1S[C@H](O)N2:

- 1: C1-C2-C3-C4 179°; C1-C2-C8-C9 67°; C9-C10-N11-H36 -176°; S17-C18-O19-H46 -37° | 0.000
- 2: C1-C2-C3-C4 -61°; C1-C2-C8-C9 -70°; C9-C10-N11-H36 177°; S17-C18-O19-H46 -69° | 0.004
- 3: C1-C2-C3-C4 175°; C1-C2-C8-C9 85°; C9-C10-N11-H36 176°; S17-C18-O19-H46 -40° | 0.021
- 4: C1-C2-C3-C4 27°; C1-C2-C8-C9 -63°; C9-C10-N11-H36 175°; S17-C18-O19-H46 -68° | 0.047
- 5: C1-C2-C3-C4 78°; C1-C2-C8-C9 -149°; C9-C10-N11-H36 62°; S17-C18-O19-H46 -60° | 0.062